Computed geometry (gas phase, Å, at the energy minimum)

c1cc2c(s1)CCOCC2, C8H10OS

20
C8H10OS
C -0.5578 0.0345 -0.8314
C -1.5235 0.6369 -1.6903
H -0.9241 -0.5643 2.5252
H -0.2566 -1.8224 1.4976
H -1.3378 0.8583 -2.7312
H 2.8982 -0.0745 -0.8369
H 1.4471 -0.5551 2.7939
C -1.0378 -0.1357 0.4423
C -2.7048 0.9096 -1.0633
H 0.8920 -1.4528 -1.3666
C 1.9370 0.1047 -0.3569
H 1.0025 0.0479 -2.2709
C 0.8198 -0.3655 -1.2769
C 1.0618 -0.1824 1.8454
S -2.6514 0.4397 0.5791
C -0.3373 -0.7394 1.6212
H 1.0249 0.9120 1.8906
H 1.8390 1.1799 -0.1676
H -3.5896 1.3640 -1.4749
O 1.9983 -0.5955 0.8715

Rotational constants (GHz): 2.265, 0.944, 0.702

c1cc2c(s1)CN(C[C@]13CCOC[C@H]1NCS3)CS2, C13H18N2OS3

37
C13H18N2OS3
H 2.2269 -0.2542 -0.7418
C -1.3845 -2.8198 0.2208
H -4.2996 -3.4539 -1.3054
C -0.5478 0.1356 -0.1891
H 3.5202 1.1500 1.4332
H -1.2260 2.5800 -0.0921
H -1.1642 2.1985 1.6243
S -2.0594 -3.7593 1.4955
H -1.0344 0.5767 -1.0630
S -1.9502 -1.8186 -2.2956
H -0.4322 4.5458 1.0777
C 1.5111 1.5946 -0.5322
N 2.5876 0.6198 -0.3774
C -3.4885 -3.4152 -0.5947
C -0.1709 -1.4797 -1.9685
C -0.0158 -2.2029 0.3070
C -3.5104 -4.0231 0.6240
H 2.6679 2.9855 0.6461
S 1.2120 0.6373 1.9284
H -4.3005 -4.6151 1.0533
H 1.1471 1.5544 -1.5620
H 3.2079 -0.5801 1.2173
C 0.3515 1.2198 0.4244
H 2.7076 3.2808 -1.0976
C 2.8216 0.4190 1.0357
N 0.1429 -1.0828 -0.6202
H 0.3913 -2.3808 -2.2078
C 2.0659 2.9912 -0.2691
C -0.5479 2.4203 0.7505
H 0.1822 -1.8337 1.3119
H -1.3502 -0.1062 0.5166
C -2.2605 -2.7250 -0.8279
H 0.8609 3.6181 1.8647
H 0.0970 -0.6926 -2.6716
C 0.2378 3.6959 0.9672
O 1.0526 3.9665 -0.1598
H 0.7511 -2.9470 0.0770

Rotational constants (GHz): 0.602, 0.173, 0.162

c1cc2c(s1)NCNCC2, C7H10N2S

20
C7H10N2S
S 2.4473 1.4838 -0.0416
H -0.3095 -0.3435 3.0927
H 0.5366 -1.2349 1.8099
C 0.8653 0.8537 0.2538
H -1.2825 -0.5702 -1.9638
C 1.1456 0.5409 -2.0188
C 0.2850 0.3742 -0.8921
H 0.8716 0.2392 -3.0194
C -1.4152 -1.2765 0.0582
N -1.4472 -0.8687 1.4557
H -2.1417 -0.1456 1.5949
H 0.8744 1.3162 2.2147
H 3.1349 1.4085 -2.3853
N 0.2983 0.8512 1.5298
C -1.1092 -0.1764 -0.9603
C 2.3320 1.1408 -1.7209
C -0.1931 -0.4446 2.0144
H -0.6754 -2.0743 -0.0349
H -2.3887 -1.7099 -0.1745
H -1.8286 0.6363 -0.8126

Rotational constants (GHz): 2.278, 0.961, 0.712

c1cc2c(s1)OC[C@H]1NCCC[C@H]1CC2, C12H17NOS

32
C12H17NOS
H 3.2588 -1.9079 -1.7098
H -4.3381 1.3460 -0.3355
H 1.8326 -0.7360 1.4548
H 2.1030 0.1487 -2.3808
S -3.4640 -0.8286 2.3843
H 3.6818 -1.1873 -0.1491
C -2.4270 0.6424 0.5207
N 1.6252 -1.6576 -0.4497
H 2.0837 2.1357 -0.8646
C -0.2524 0.7255 -0.9199
H -0.5006 -0.2549 -1.3292
H 2.9458 1.2095 0.3547
C -2.0863 -0.1792 1.5625
C -0.1621 -1.4445 1.1351
C 2.2202 1.1307 -0.4608
C -3.8501 0.7398 0.4138
C 1.1152 -0.8081 0.6210
C -4.5314 0.0147 1.3448
C 2.9222 -1.2076 -0.9460
C 2.7772 0.1900 -1.5230
H 0.0993 1.3187 -1.7673
H -0.8046 -1.7114 0.2963
H -2.1147 1.7346 -1.2424
H -5.5966 -0.0604 1.4793
H 1.6998 -2.6121 -0.1204
H 0.0612 -2.3489 1.7055
H 3.7444 0.5462 -1.8796
H -1.2058 2.3416 0.1169
O -0.8547 -0.5410 2.0039
C -1.5107 1.4204 -0.3893
H 0.6359 1.2259 0.9708
C 0.8928 0.6151 0.1030

Rotational constants (GHz): 1.368, 0.322, 0.282

c1cc2c3c(ccc2nn1)SCCC3, C11H10N2S

24
C11H10N2S
C -0.1415 0.1335 0.0667
C -2.5040 1.9280 0.2343
C -0.0579 1.6095 -0.2367
H -0.9056 2.5053 1.5335
C 0.9769 -0.6947 -0.2637
C 2.1503 -0.2330 -0.8834
N 1.9879 -2.9201 -0.2733
C -0.1792 -2.6569 0.6363
C 0.9606 -2.0803 0.0189
H -2.1341 -2.2947 1.3819
C -1.2475 -1.8698 0.9301
H -0.1346 1.7552 -1.3190
S -2.7334 0.3460 1.0651
N 3.0646 -2.4619 -0.8494
H -1.0398 3.4850 0.0772
H 4.0656 -0.8490 -1.6271
H -0.1693 -3.7172 0.8422
H -3.2630 2.5847 0.6552
H 0.9316 1.9703 0.0485
C -1.2415 -0.4717 0.6361
C 3.1426 -1.1435 -1.1493
H 2.2824 0.8036 -1.1560
H -2.7071 1.8057 -0.8299
C -1.1040 2.4659 0.4616

Rotational constants (GHz): 1.434, 0.445, 0.344

c1cc2c3c(ncc2cn1)OCCC3, C11H10N2O

24
C11H10N2O
H -3.9235 0.3709 -1.5065
H 2.2669 0.4223 -0.4496
C -2.2106 -1.2303 -0.1328
H 1.5956 1.4249 0.8212
H 2.5113 -2.1390 0.1673
O 0.7717 -2.2584 1.2570
N -2.7237 1.9855 -1.8842
H 3.4512 -0.2506 1.5398
C 0.3067 -0.1558 0.1900
C 2.1560 -1.9199 1.1788
C -1.4792 2.5101 -1.7138
H 0.5077 2.3720 -0.9701
C 2.3830 -0.4634 1.5136
H 1.9768 -0.2651 2.5065
C -0.0714 -1.4136 0.6264
H 2.6506 -2.5887 1.8770
C -0.6686 0.5973 -0.5062
H -1.3305 3.4914 -2.1440
N -1.3092 -1.9421 0.4948
C -2.9328 0.7933 -1.3750
H -3.1989 -1.6670 -0.2280
C -1.9552 0.0473 -0.6792
C -0.4526 1.8845 -1.0552
C 1.6789 0.3945 0.4721

Rotational constants (GHz): 1.610, 0.537, 0.409